Calculated geometry and vibrations (isolated molecules, Å, at the energy minimum):

**CN(C[C@H](Cl)C(=O)O[C@H]1C[C@@H]2CCCO[C@@H]21)c1nscc1N, C14H20ClN3O3S**

Harmonic vibrations (cm^-1): 22, 35, 37, 52, 62, 77, 89, 99, 125, 149, 167, 176, 209, 230, 241, 254, 273, 282, 293, 320, 334, 336, 372, 377, 398, 433, 464, 505, 512, 519, 531, 580, 604, 648, 684, 715, 744, 758, 765, 780, 789, 817, 846, 852, 863, 867, 876, 893, 906, 914, 943, 977, 1002, 1011, 1034, 1051, 1061, 1074, 1097, 1119, 1125, 1134, 1157, 1160, 1168, 1186, 1190, 1201, 1208, 1213, 1235, 1249, 1270, 1272, 1280, 1294, 1298, 1315, 1330, 1365, 1365, 1378, 1389, 1395, 1399, 1416, 1435, 1441, 1458, 1478, 1485, 1493, 1503, 1513, 1514, 1529, 1537, 1606, 1665, 1807, 2998, 3034, 3036, 3036, 3054, 3075, 3082, 3084, 3089, 3096, 3100, 3108, 3116, 3134, 3152, 3159, 3163, 3235, 3494, 3613
Zero-point energy: 900.5 kJ/mol
Entropy at 298.15 K (vibrations below 60 cm^-1 counted as 60): 633.5 J/(mol K)
Rotational constants (GHz): 0.298, 0.201, 0.154

42
CN(C[C@H](Cl)C(=O)O[C@H]1C[C@@H]2CCCO[C@@H]21)c1nscc1N C14H20ClN3O3S
C -3.345 0.229 -1.199
N -2.269 1.090 -0.702
C -2.061 2.242 -1.570
C -0.647 2.783 -1.412
Cl -0.343 4.000 -2.674
C 0.321 1.628 -1.561
O 0.417 0.938 -2.538
O 1.010 1.457 -0.417
C 1.751 0.244 -0.308
C 3.029 0.315 0.541
C 2.584 -0.972 1.287
C 3.157 -2.295 0.796
C 2.708 -2.596 -0.629
C 1.179 -2.652 -0.746
O 0.483 -1.893 0.252
C 1.168 -0.756 0.704
C -2.343 1.380 0.664
N -2.395 2.622 1.096
S -2.406 2.641 2.743
C -2.339 0.945 2.912
C -2.289 0.359 1.678
N -2.221 -1.008 1.390
H -4.277 0.791 -1.320
H -3.049 -0.179 -2.163
H -3.515 -0.587 -0.504
H -2.780 3.044 -1.382
H -2.170 1.894 -2.596
H -0.510 3.269 -0.454
H 1.899 -0.168 -1.300
H 3.972 0.281 -0.002
H 3.017 1.184 1.194
H 2.650 -0.909 2.371
H 4.246 -2.286 0.858
H 2.804 -3.090 1.457
H 3.116 -1.842 -1.304
H 3.113 -3.552 -0.961
H 0.858 -2.314 -1.734
H 0.829 -3.673 -0.606
H 0.502 -0.238 1.394
H -2.303 0.460 3.874
H -1.549 -1.224 0.662
H -2.002 -1.559 2.206

**CP(C)[N@]1C[C@H]1CC(=O)O, C6H12NO2P**

Harmonic vibrations (cm^-1): 37, 57, 77, 94, 150, 187, 206, 213, 260, 297, 343, 344, 405, 482, 519, 625, 659, 676, 706, 730, 818, 832, 870, 883, 906, 922, 970, 972, 998, 1087, 1118, 1135, 1171, 1174, 1252, 1267, 1306, 1312, 1326, 1396, 1453, 1457, 1463, 1468, 1468, 1484, 1513, 1817, 3029, 3030, 3052, 3106, 3110, 3121, 3123, 3126, 3137, 3137, 3202, 3772
Zero-point energy: 471.6 kJ/mol
Entropy at 298.15 K (vibrations below 60 cm^-1 counted as 60): 453.0 J/(mol K)
Rotational constants (GHz): 2.055, 0.671, 0.559

22
CP(C)[N@]1C[C@H]1CC(=O)O C6H12NO2P
C -1.353 -1.995 1.889
P 0.221 -1.363 1.206
C 0.427 0.121 2.247
N -0.446 -0.572 -0.198
C -0.446 -1.391 -1.422
C 0.518 -0.286 -1.266
C 0.317 1.019 -1.973
C 0.929 2.165 -1.215
O 1.694 2.070 -0.292
O 0.530 3.354 -1.709
H -1.178 -2.365 2.899
H -1.714 -2.825 1.283
H -2.109 -1.210 1.913
H 1.227 0.737 1.840
H 0.701 -0.188 3.256
H -0.494 0.703 2.279
H -0.063 -2.403 -1.353
H -1.315 -1.259 -2.053
H 1.549 -0.565 -1.074
H -0.745 1.220 -2.108
H 0.771 1.004 -2.966
H 0.978 4.030 -1.184

**O=C(OCCc1ccccc1)c1cccc(S)c1, C15H14O2S**

Harmonic vibrations (cm^-1): 14, 20, 36, 59, 84, 99, 122, 145, 162, 196, 246, 278, 336, 351, 366, 393, 413, 424, 447, 494, 502, 527, 585, 629, 668, 690, 713, 744, 763, 767, 783, 824, 853, 861, 888, 910, 929, 938, 940, 977, 989, 1000, 1006, 1015, 1018, 1026, 1050, 1069, 1105, 1113, 1124, 1160, 1172, 1187, 1199, 1227, 1237, 1293, 1298, 1325, 1333, 1340, 1361, 1374, 1416, 1454, 1486, 1491, 1496, 1514, 1534, 1626, 1632, 1639, 1654, 1775, 2716, 3053, 3082, 3108, 3145, 3166, 3167, 3182, 3184, 3193, 3200, 3206, 3206, 3218
Zero-point energy: 662.4 kJ/mol
Entropy at 298.15 K (vibrations below 60 cm^-1 counted as 60): 542.4 J/(mol K)
Rotational constants (GHz): 0.515, 0.279, 0.197

32
O=C(OCCc1ccccc1)c1cccc(S)c1 C15H14O2S
O 1.274 1.637 2.245
C 0.354 1.375 1.509
O -0.425 0.290 1.639
C 0.004 -0.678 2.609
C 1.111 -1.553 2.034
C 0.706 -2.177 0.727
C 0.995 -1.543 -0.480
C 0.556 -2.075 -1.688
C -0.176 -3.257 -1.703
C -0.461 -3.905 -0.506
C -0.024 -3.366 0.699
C -0.042 2.201 0.338
C 0.484 3.486 0.226
C 0.152 4.261 -0.877
C -0.679 3.755 -1.870
C -1.191 2.461 -1.763
S -2.213 1.866 -3.071
C -0.878 1.685 -0.650
H 0.337 -0.167 3.509
H -0.886 -1.265 2.818
H 2.007 -0.946 1.905
H 1.340 -2.325 2.771
H 1.567 -0.623 -0.475
H 0.788 -1.567 -2.614
H -0.514 -3.675 -2.641
H -1.021 -4.829 -0.510
H -0.249 -3.874 1.628
H 1.142 3.854 0.999
H 0.546 5.263 -0.973
H -0.925 4.361 -2.731
H -2.420 0.651 -2.555
H -1.260 0.680 -0.549

**N#C[C@H](CN)c1c(O)nnnc1F, C6H6FN5O**

Harmonic vibrations (cm^-1): 33, 82, 123, 128, 207, 226, 230, 263, 334, 364, 384, 428, 457, 543, 565, 575, 603, 662, 689, 746, 822, 862, 892, 941, 977, 1008, 1032, 1043, 1097, 1116, 1153, 1209, 1279, 1310, 1336, 1344, 1377, 1420, 1464, 1512, 1532, 1584, 1640, 1659, 2291, 3044, 3072, 3097, 3117, 3502, 3591
Zero-point energy: 352.7 kJ/mol
Entropy at 298.15 K (vibrations below 60 cm^-1 counted as 60): 433.6 J/(mol K)
Rotational constants (GHz): 1.221, 0.676, 0.548

19
N#C[C@H](CN)c1c(O)nnnc1F C6H6FN5O
N 2.391 1.869 -0.205
C 1.564 1.120 -0.508
C 0.443 0.246 -0.885
C -0.816 1.113 -1.069
N -1.006 1.996 0.082
C 0.304 -0.909 0.085
C -0.086 -0.842 1.427
O -0.463 0.256 2.044
N -0.092 -1.939 2.209
N 0.232 -3.107 1.725
N 0.570 -3.268 0.451
C 0.607 -2.199 -0.308
F 0.978 -2.414 -1.565
H 0.688 -0.184 -1.856
H -1.676 0.451 -1.149
H -0.718 1.662 -2.007
H -0.348 2.766 0.052
H -1.936 2.393 0.082
H -0.638 0.992 1.394

**CSc1cccc2ccc(C(F)(F)F)cc12, C12H9F3S**

Harmonic vibrations (cm^-1): 19, 62, 67, 104, 121, 158, 181, 186, 230, 269, 292, 377, 380, 406, 431, 463, 508, 523, 558, 586, 588, 612, 684, 696, 725, 749, 766, 803, 847, 850, 876, 932, 940, 979, 982, 994, 996, 1007, 1070, 1093, 1166, 1170, 1175, 1204, 1212, 1237, 1277, 1341, 1354, 1356, 1396, 1414, 1472, 1473, 1489, 1492, 1546, 1615, 1639, 1681, 3048, 3142, 3149, 3181, 3184, 3195, 3206, 3207, 3214
Zero-point energy: 474.6 kJ/mol
Entropy at 298.15 K (vibrations below 60 cm^-1 counted as 60): 494.5 J/(mol K)
Rotational constants (GHz): 0.741, 0.335, 0.249

25
CSc1cccc2ccc(C(F)(F)F)cc12 C12H9F3S
C -2.803 1.742 -0.021
S -2.459 0.743 1.446
C -1.525 -0.566 0.703
C -2.115 -1.799 0.552
C -1.411 -2.876 -0.026
C -0.125 -2.704 -0.464
C 0.520 -1.451 -0.322
C 1.855 -1.260 -0.761
C 2.482 -0.056 -0.600
C 1.793 1.009 0.022
C 2.526 2.302 0.213
F 3.003 2.770 -0.950
F 1.758 3.257 0.739
F 3.583 2.150 1.024
C 0.503 0.863 0.455
C -0.174 -0.370 0.283
H -3.344 1.154 -0.758
H -1.887 2.134 -0.455
H -3.427 2.570 0.309
H -3.137 -1.934 0.878
H -1.899 -3.835 -0.130
H 0.419 -3.521 -0.920
H 2.372 -2.089 -1.226
H 3.499 0.088 -0.938
H -0.007 1.677 0.948

**C=CCC(=C)/C=C\CC(=O)O, C9H12O2**

Harmonic vibrations (cm^-1): 25, 31, 58, 79, 106, 136, 197, 216, 280, 362, 396, 439, 474, 512, 544, 596, 650, 656, 696, 745, 787, 843, 916, 920, 924, 939, 958, 968, 991, 1009, 1022, 1080, 1123, 1157, 1222, 1228, 1269, 1286, 1297, 1312, 1325, 1397, 1446, 1453, 1456, 1468, 1485, 1676, 1691, 1697, 1821, 3033, 3035, 3083, 3092, 3141, 3147, 3152, 3154, 3187, 3236, 3238, 3775
Zero-point energy: 500.3 kJ/mol
Entropy at 298.15 K (vibrations below 60 cm^-1 counted as 60): 458.8 J/(mol K)
Rotational constants (GHz): 2.490, 0.432, 0.392

23
C=CCC(=C)/C=C\CC(=O)O C9H12O2
C 1.046 -2.677 2.619
C 1.301 -2.504 1.323
C 1.671 -1.190 0.701
C 0.645 -0.740 -0.316
C 0.931 -0.721 -1.624
C -0.674 -0.390 0.230
C -1.454 0.637 -0.134
C -1.135 1.656 -1.179
C -1.651 3.024 -0.820
O -2.317 3.308 0.140
O -1.279 3.937 -1.742
H 1.105 -1.851 3.315
H 0.778 -3.645 3.017
H 1.227 -3.348 0.646
H 1.768 -0.437 1.486
H 2.639 -1.279 0.203
H 1.917 -0.989 -1.979
H 0.187 -0.467 -2.364
H -1.017 -1.012 1.049
H -2.390 0.781 0.389
H -1.584 1.400 -2.144
H -0.063 1.727 -1.365
H -1.650 4.780 -1.451